## Calculated conformers (gas phase, atoms numbered as in the SMILES, hydrogens last, ±0.004 eV)

### Cc1nc(O)c(C[C@H](Cc2nnsn2)C(N)=O)c(S)n1

{"conformer": "1", "shape": "N3-C4-O5-H24 -1°; C4-C6-C7-C8 -70°; C6-C7-C8-C9 -71°; C7-C8-C9-C10 73°; C8-C9-C10-N11 38°", "delta_e_ev": 0.000}
{"conformer": "2", "shape": "N3-C4-O5-H24 -2°; C4-C6-C7-C8 -70°; C6-C7-C8-C9 -57°; C7-C8-C9-C10 78°; C8-C9-C10-N11 51°", "delta_e_ev": 0.012}
{"conformer": "3", "shape": "N3-C4-O5-H24 -158°; C4-C6-C7-C8 -100°; C6-C7-C8-C9 -166°; C7-C8-C9-C10 70°; C8-C9-C10-N11 -100°; hydrogen bond O5-H···O17 1.79 Å", "delta_e_ev": 0.014}
{"conformer": "4", "shape": "N3-C4-O5-H24 -1°; C4-C6-C7-C8 -99°; C6-C7-C8-C9 -173°; C7-C8-C9-C10 -180°; C8-C9-C10-N11 -23°", "delta_e_ev": 0.037}
{"conformer": "5", "shape": "N3-C4-O5-H24 -1°; C4-C6-C7-C8 -99°; C6-C7-C8-C9 -172°; C7-C8-C9-C10 -179°; C8-C9-C10-N11 -22°", "delta_e_ev": 0.040}

### N[C@]1(/C=N/O)C[C@](C(F)F)(C(F)(F)/C=N/O)[C@H]2SCCCC[C@@H]21

{"conformer": "1", "shape": "H24-N1-C2-C3 -43°; N1-C2-C3-N4 5°; C3-N4-O5-H27 179°; C6-C7-C8-F9 -57°; C6-C7-C11-F12 -57°", "delta_e_ev": 0.000}
{"conformer": "2", "shape": "H24-N1-C2-C3 163°; N1-C2-C3-N4 130°; C3-N4-O5-H27 -180°; C6-C7-C8-F9 -54°; C6-C7-C11-F12 -55°", "delta_e_ev": 0.000}
{"conformer": "3", "shape": "H24-N1-C2-C3 73°; N1-C2-C3-N4 4°; C3-N4-O5-H27 179°; C6-C7-C8-F9 66°; C6-C7-C11-F12 70°", "delta_e_ev": 0.059}
{"conformer": "4", "shape": "H24-N1-C2-C3 81°; N1-C2-C3-N4 5°; C3-N4-O5-H27 179°; C6-C7-C8-F9 63°; C6-C7-C11-F12 -50°", "delta_e_ev": 0.066}
{"conformer": "5", "shape": "H24-N1-C2-C3 16°; N1-C2-C3-N4 -6°; C3-N4-O5-H27 -179°; C6-C7-C8-F9 -55°; C6-C7-C11-F12 -170°; hydrogen bond N1-H···N4 2.17 Å", "delta_e_ev": 0.099}

### N[C@]1(/C=N/O)C[C@](C(F)F)(C(F)(F)/C=N/O)[C@@H]2SCCCC[C@@H]21

{"conformer": "1", "shape": "H24-N1-C2-C3 -169°; N1-C2-C3-N4 -130°; C3-N4-O5-H27 -179°; C6-C7-C8-F9 -55°; C6-C7-C11-F12 -53°", "delta_e_ev": 0.000}
{"conformer": "2", "shape": "H24-N1-C2-C3 -65°; N1-C2-C3-N4 0°; C3-N4-O5-H27 180°; C6-C7-C8-F9 170°; C6-C7-C11-F12 172°", "delta_e_ev": 0.048}
{"conformer": "3", "shape": "H24-N1-C2-C3 -68°; N1-C2-C3-N4 -147°; C3-N4-O5-H27 -178°; C6-C7-C8-F9 -54°; C6-C7-C11-F12 -53°", "delta_e_ev": 0.049}
{"conformer": "4", "shape": "H24-N1-C2-C3 168°; N1-C2-C3-N4 138°; C3-N4-O5-H27 179°; C6-C7-C8-F9 -62°; C6-C7-C11-F12 52°", "delta_e_ev": 0.094}

### N[C@]1(/C=N\O)C[C@](C(F)F)(C(F)(F)/C=N/O)[C@@H]2SCCCC[C@@H]21

{"conformer": "1", "shape": "H24-N1-C2-C3 -164°; N1-C2-C3-N4 31°; C3-N4-O5-H27 -11°; C6-C7-C8-F9 -55°; C6-C7-C11-F12 61°; hydrogen bond O5-H···N1 1.77 Å", "delta_e_ev": 0.000}
{"conformer": "2", "shape": "H24-N1-C2-C3 52°; N1-C2-C3-N4 -59°; C3-N4-O5-H27 -179°; C6-C7-C8-F9 -54°; C6-C7-C11-F12 170°; hydrogen bond N1-H···O5 2.21 Å", "delta_e_ev": 0.086}
{"conformer": "3", "shape": "H24-N1-C2-C3 63°; N1-C2-C3-N4 38°; C3-N4-O5-H27 -179°; C6-C7-C8-F9 -48°; C6-C7-C11-F12 179°; hydrogen bond N1-H···O5 2.16 Å", "delta_e_ev": 0.105}
{"conformer": "4", "shape": "H24-N1-C2-C3 -166°; N1-C2-C3-N4 180°; C3-N4-O5-H27 180°; C6-C7-C8-F9 -50°; C6-C7-C11-F12 -59°", "delta_e_ev": 0.132}
{"conformer": "5", "shape": "H24-N1-C2-C3 -61°; N1-C2-C3-N4 42°; C3-N4-O5-H27 -177°; C6-C7-C8-F9 -53°; C6-C7-C11-F12 173°; hydrogen bond N1-H···O5 2.09 Å", "delta_e_ev": 0.164}

### CN(C)C(=O)CCC(=O)CCO

{"conformer": "1", "shape": "C1-N2-C4-O5 174°; N2-C4-C6-C7 173°; C4-C6-C7-C8 -65°; C6-C7-C8-O9 -26°; C7-C8-C10-C11 -68°; hydrogen bond O12-H···O5 1.90 Å", "delta_e_ev": 0.000}
{"conformer": "2", "shape": "C1-N2-C4-O5 7°; N2-C4-C6-C7 79°; C4-C6-C7-C8 51°; C6-C7-C8-O9 -95°; C7-C8-C10-C11 -112°; hydrogen bond O12-H···O5 1.80 Å", "delta_e_ev": 0.103}
{"conformer": "3", "shape": "C1-N2-C4-O5 -4°; N2-C4-C6-C7 177°; C4-C6-C7-C8 -180°; C6-C7-C8-O9 3°; C7-C8-C10-C11 -175°; hydrogen bond O12-H···O9 2.15 Å", "delta_e_ev": 0.114}
{"conformer": "4", "shape": "C1-N2-C4-O5 -6°; N2-C4-C6-C7 -177°; C4-C6-C7-C8 64°; C6-C7-C8-O9 36°; C7-C8-C10-C11 -176°", "delta_e_ev": 0.162}
{"conformer": "5", "shape": "C1-N2-C4-O5 6°; N2-C4-C6-C7 175°; C4-C6-C7-C8 60°; C6-C7-C8-O9 -153°; C7-C8-C10-C11 177°; hydrogen bond O12-H···O9 2.14 Å", "delta_e_ev": 0.170}

### CN(c1cccnc1)[C@]12CCCC[C@]13CC[C@H]3CCS2

{"conformer": "1", "shape": "C1-N2-C3-C4 -78°; C1-N2-C9-C10 37°; N2 on C9 equatorial; S20 on C9 axial; C15 on C14 axial; C17 on C14 equatorial; N2 on C9 axial; C10 on C9 equatorial; C13 on C14 axial; C15 on C14 equatorial; C16 on C17 equatorial", "delta_e_ev": 0.000}
{"conformer": "2", "shape": "C1-N2-C3-C4 -103°; C1-N2-C9-C10 -52°; N2 on C9 equatorial; S20 on C9 axial; C15 on C14 axial; C17 on C14 equatorial; N2 on C9 axial; C10 on C9 equatorial; C13 on C14 axial; C15 on C14 equatorial; C16 on C17 equatorial", "delta_e_ev": 0.049}
{"conformer": "3", "shape": "C1-N2-C3-C4 11°; C1-N2-C9-C10 -119°; N2 on C9 equatorial; S20 on C9 axial; C15 on C14 axial; C17 on C14 equatorial; N2 on C9 axial; C10 on C9 equatorial; C13 on C14 axial; C15 on C14 equatorial; C16 on C17 equatorial", "delta_e_ev": 0.058}
{"conformer": "4", "shape": "C1-N2-C3-C4 111°; C1-N2-C9-C10 -45°; N2 on C9 equatorial; S20 on C9 axial; C15 on C14 axial; C17 on C14 equatorial; N2 on C9 axial; C10 on C9 equatorial; C13 on C14 axial; C15 on C14 equatorial; C16 on C17 equatorial", "delta_e_ev": 0.065}
{"conformer": "5", "shape": "C1-N2-C3-C4 -166°; C1-N2-C9-C10 -118°; N2 on C9 equatorial; S20 on C9 axial; C15 on C14 axial; C17 on C14 equatorial; N2 on C9 axial; C10 on C9 equatorial; C13 on C14 axial; C15 on C14 equatorial; C16 on C17 equatorial", "delta_e_ev": 0.065}